Calculated geometry of COC[C@H]1C(=O)OC[C@H]1Br, C6H9BrO3 (gas phase, Å, at the energy minimum)

19
COC[C@H]1C(=O)OC[C@H]1Br
H -2.6528 -1.4459 -1.1642
H -1.7556 -1.4261 -2.7053
H 3.0462 0.3891 1.2656
O -1.5108 2.3019 -0.8062
H -1.3824 -0.1440 0.7915
C -1.8286 -0.9884 -1.7162
O -2.0929 0.4127 -1.8658
C 2.3051 0.1578 2.0355
C -0.6910 0.1437 -0.0098
H 0.2650 1.6202 1.1995
C -0.5453 -1.0755 -0.9048
H -0.4194 -2.0091 -0.3712
H 2.1547 1.0435 2.6589
Br 0.9930 -0.9352 -2.0947
H 2.6694 -0.6581 2.6521
O 1.0909 -0.2653 1.4543
H 1.2594 1.0342 -0.1444
C 0.5420 0.7313 0.6245
C -1.4468 1.1133 -0.8996

Rotational constants (GHz): 1.016, 0.866, 0.553